Geometry of N#C[C@@H](Cc1ccco1)[N+](=O)[O-], C7H6N2O3, computed (isolated molecules, Å, at the energy minimum):

Rotational constants (GHz): 1.869, 0.624, 0.559

18
N#C[C@@H](Cc1ccco1)[N+](=O)[O-] C7H6N2O3
H 1.4259 -0.9571 0.8769
C 0.8451 -0.0394 -1.6939
H 1.2865 0.6713 1.5499
C 0.6080 0.4644 -0.4583
H -0.5393 2.9178 -2.1196
O 0.0266 1.6946 -0.5501
O -0.5939 -2.5076 0.5097
N -1.2227 -1.4880 0.7248
H 0.4157 0.9025 -3.6973
C -0.5357 -0.4288 1.5633
C -0.3565 -0.9502 2.9162
H -1.2191 0.4157 1.5718
C 0.8022 -0.0673 0.9110
H 1.2845 -0.9968 -1.9114
O -2.3368 -1.2218 0.3156
C -0.0960 1.9702 -1.8780
N -0.1822 -1.3295 3.9933
C 0.3877 0.9500 -2.6239